Electron affinities of radicals, calculated (gas phase, 298.15 K, from a machine-learned potential, ±2 kJ/mol)

radical	anion	electron affinity (kJ/mol)
[CH2]C(=O)NCOC(=O)CCN	[CH2-]C(=O)NCOC(=O)CCN	181.1
CC(=O)[N]COC(=O)CCN	CC(=O)[N-]COC(=O)CCN	311.7
CC(=O)NCOC(=O)[CH]CN	CC(=O)NCOC(=O)[CH-]CN	212.7
CC(=O)NCOC(=O)CC[NH]	CC(=O)NCOC(=O)CC[NH-]	113.1
[CH2]C(=O)NCOC(=O)CF	[CH2-]C(=O)NCOC(=O)CF	194.9
CC(=O)[N]COC(=O)CF	CC(=O)[N-]COC(=O)CF	312.7
CC(=O)NCOC(=O)[CH]F	CC(=O)NCOC(=O)[CH-]F	204.0
[CH2]C(=O)NCOC(=O)CO	[CH2-]C(=O)NCOC(=O)CO	197.9
CC(=O)[N]COC(=O)CO	CC(=O)[N-]COC(=O)CO	321.3
CC(=O)NCOC(=O)[CH]O	CC(=O)NCOC(=O)[CH-]O	163.1
CC(=O)NCOC(=O)C[O]	CC(=O)NCOC(=O)C[O-]	237.0
[CH2]C(=O)NCOC(=O)COC(C)=O	[CH2-]C(=O)NCOC(=O)COC(C)=O	182.4
CC(=O)[N]COC(=O)COC(C)=O	CC(=O)[N-]COC(=O)COC(C)=O	298.3
CC(=O)NCOC(=O)[CH]OC(C)=O	CC(=O)NCOC(=O)[CH-]OC(C)=O	210.7
[CH2]C(=O)OCC(=O)OCNC(C)=O	[CH2-]C(=O)OCC(=O)OCNC(C)=O	239.6
[CH2]C(=O)NCOC(=O)CP(C)(C)=O	[CH2-]C(=O)NCOC(=O)CP(C)(C)=O	229.4
CC(=O)[N]COC(=O)CP(C)(C)=O	CC(=O)[N-]COC(=O)CP(C)(C)=O	343.2
CC(=O)NCOC(=O)[CH]P(C)(C)=O	CC(=O)NCOC(=O)[CH-]P(C)(C)=O	299.6
[CH2]C(=O)OCC(=O)OCBr	[CH2-]C(=O)OCC(=O)OCBr	226.7
CC(=O)O[CH]C(=O)OCBr	CC(=O)O[CH-]C(=O)OCBr	241.6